**Bond lengths and angles of C#C[C@H]1CC[C@@H](N(CN)C(N)=O)[C@@H]1OCC1CC1 (calculated, gas phase, atoms numbered as in the SMILES, hydrogens last)**

| bond | length (Å) |
| --- | --- |
| C1#C2 | 1.206 |
| C2-C3 | 1.458 |
| C3-C4 | 1.538 |
| C4-C5 | 1.534 |
| C5-C6 | 1.543 |
| C6-N7 | 1.456 |
| N7-C8 | 1.444 |
| C8-N9 | 1.462 |
| N7-C10 | 1.375 |
| C10-N11 | 1.381 |
| C10=O12 | 1.222 |
| C6-C13 | 1.531 |
| C13-O14 | 1.412 |
| O14-C15 | 1.424 |
| C15-C16 | 1.494 |
| C16-C17 | 1.503 |
| C17-C18 | 1.504 |
| C13-C3 | 1.535 |
| C18-C16 | 1.501 |

| angle | value (degrees) |
| --- | --- |
| C1-C2-C3 | 178.0 |
| C2-C3-C4 | 113.1 |
| C2-C3-C13 | 115.4 |
| C4-C3-C13 | 101.2 |
| C3-C4-C5 | 104.4 |
| C4-C5-C6 | 105.1 |
| C5-C6-N7 | 116.4 |
| C5-C6-C13 | 106.3 |
| N7-C6-C13 | 113.5 |
| C6-N7-C8 | 118.5 |
| C6-N7-C10 | 118.2 |
| C8-N7-C10 | 120.8 |
| N7-C8-N9 | 111.2 |
| N7-C10-N11 | 114.8 |